Enthalpies of isomers, computed (gas phase, 298.15 K)

C7H11NO2S (±0.9 kJ/mol)

isomer: enthalpy above the lowest of these (kJ/mol)
- C[S@](=O)[C@H](N)Cc1ccco1: 3.5
- C[S@](=O)[C@@H](N)Cc1ccco1: 0.0

C14H24N2OS (±1.2 kJ/mol)

- C(=C/[C@H]1CCN[C@H]2NCC[C@@H]2S1)/C1CCOCC1: 18.7
- C(=C/[C@H]1CCN[C@@H]2NCC[C@@H]2S1)/C1CCOCC1: 12.6
- C(=C/[C@H]1CCN[C@@H]2NCC[C@H]2S1)/C1CCOCC1: 6.4
- C(=C/[C@H]1CCN[C@H]2NCC[C@H]2S1)/C1CCOCC1: 0.0

C16H30BrNO5 (±1.4 kJ/mol)

- CCO[C@H]1C[C@](O)(Br)[C@@]2([C@H](C)COC)CCNCO[C@@H]2[C@@H]1OC: 40.1
- CCO[C@H]1C[C@](O)(Br)[C@]2([C@H](C)COC)CCNCO[C@@H]2[C@@H]1OC: 20.2
- CCO[C@H]1C[C@](O)(Br)[C@@]2([C@H](C)COC)CCNCO[C@H]2[C@@H]1OC: 8.6
- CCO[C@H]1C[C@](O)(Br)[C@]2([C@H](C)COC)CCNCO[C@H]2[C@@H]1OC: 0.0

C18H26N4O2 (±1.4 kJ/mol)

- Cc1ccc(/C=N/O)c(/N=N/[C@]23C[C@H](CCO)CC[C@@H]2CCN3)c1: 20.5
- Cc1ccc(/C=N/O)c(/N=N/[C@]23C[C@@H](CCO)CC[C@H]2CCN3)c1: 10.2
- Cc1ccc(/C=N\O)c(/N=N/[C@]23C[C@@H](CCO)CC[C@@H]2CCN3)c1: 0.0

C5H8O4S (±0.8 kJ/mol)

- C[S@](=O)CC(=O)[C@@H](O)C=O: 3.5
- C[S@](=O)CC(=O)[C@H](O)C=O: 0.0

C7H9NO4 (±0.9 kJ/mol)

- O=C(/C=C(/O)[N+](=O)[O-])CC1CC1: 39.5
- O=C(/C=C(\O)[N+](=O)[O-])CC1CC1: 0.0

C5H4F3NO2 (±2 kJ/mol)

- C=C(/C=C/[N+](=O)[O-])C(F)(F)F: 238.6
- NC(=O)C=C=COC(F)(F)F: 8.6
- C#CCN(C(=O)O)C(F)(F)F: 0.0

C18H25NO (±1.3 kJ/mol)

- O=C(c1ccccn1)[C@H]1CCC[C@@H]2CCCC[C@@H]2CC1: 10.5
- O=C(c1ccccn1)[C@H]1CCC[C@H]2CCCC[C@@H]2CC1: 7.9
- O=C(c1ccccn1)[C@H]1CCC[C@H]2CCCC[C@H]2CC1: 7.6
- O=C(c1ccccn1)[C@H]1CCC[C@@H]2CCCC[C@H]2CC1: 0.0